Calculated electron affinities of radicals (isolated molecules, 298.15 K, ±0.02 eV)

radical,anion,electron affinity (eV)
[CH2]S(=O)(=O)OCCC(F)F,[CH2-]S(=O)(=O)OCCC(F)F,2.659